Relaxed molecules, calculated positions (nm). Atoms in the order of the SMILES, hydrogens last

## Cc1ccc(C(=O)C(=O)Cc2ccccc2)cc1

32
Cc1ccc(C(=O)C(=O)Cc2ccccc2)cc1
C -0.1464 0.4578 -0.0563
C -0.1294 0.3107 -0.0809
C -0.0770 0.2646 -0.2021
C -0.0579 0.1293 -0.2243
C -0.0922 0.0365 -0.1257
C -0.0656 -0.1064 -0.1515
O -0.0059 -0.1467 -0.2496
C -0.1172 -0.2128 -0.0537
O -0.2318 -0.2102 -0.0150
C -0.0167 -0.3183 -0.0146
C 0.0891 -0.2525 0.0710
C 0.2082 -0.2068 0.0150
C 0.3022 -0.1410 0.0937
C 0.2776 -0.1199 0.2288
C 0.1587 -0.1648 0.2852
C 0.0648 -0.2304 0.2066
C -0.1451 0.0814 -0.0046
C -0.1630 0.2174 0.0170
H -0.2242 0.4765 0.0174
H -0.0536 0.5011 -0.0184
H -0.1722 0.5103 -0.1481
H -0.0510 0.3360 -0.2793
H -0.0166 0.0933 -0.3175
H -0.0692 -0.3966 0.0397
H 0.0280 -0.3592 -0.1051
H 0.2269 -0.2225 -0.0904
H 0.3944 -0.1063 0.0492
H 0.3508 -0.0689 0.2899
H 0.1390 -0.1487 0.3903
H -0.0280 -0.2650 0.2504
H -0.1728 0.0107 0.0722
H -0.2041 0.2516 0.1110

Double bonds: C6=O7, C8=O9
Aromatic bonds: C2:C3, C2:C18, C3:C4, C4:C5, C5:C17, C11:C12, C11:C16, C12:C13, C13:C14, C14:C15, C15:C16, C17:C18

Angles: C1–C2–C3 120°, C1–C2–C18 121°, C3–C2–C18 119°, C2–C3–C4 121°, C3–C4–C5 120°, C4–C5–C6 118°, C4–C5–C17 119°, C6–C5–C17 122°, C5–C6–O7 123°, C5–C6–C8 120°, O7–C6–C8 117°, C6–C8–O9 120°, C6–C8–C10 115°, O9–C8–C10 124°, C8–C10–C11 108°, C10–C11–C12 121°, C10–C11–C16 120°, C12–C11–C16 119°, C11–C12–C13 120°, C12–C13–C14 120°, C13–C14–C15 120°, C14–C15–C16 120°, C11–C16–C15 120°, C5–C17–C18 120°, C2–C18–C17 121°

## COc1cccc(CCl)c1

19
COc1cccc(CCl)c1
C 0.2072 -0.1993 -0.0843
O 0.0667 -0.2087 -0.0976
C -0.0068 -0.1049 -0.0501
C -0.1450 -0.1160 -0.0670
C -0.2282 -0.0155 -0.0211
C -0.1754 0.0970 0.0420
C -0.0381 0.1081 0.0587
C 0.0205 0.2286 0.1246
Cl 0.0682 0.3528 0.0034
C 0.0468 0.0070 0.0127
H 0.2462 -0.1125 -0.1378
H 0.2366 -0.1934 0.0207
H 0.2476 -0.2899 -0.1280
H -0.1842 -0.2039 -0.1159
H -0.3351 -0.0246 -0.0343
H -0.2405 0.1758 0.0773
H 0.1109 0.2046 0.1797
H -0.0508 0.2769 0.1907
H 0.1535 0.0180 0.0259

Aromatic bonds: C3:C4, C3:C10, C4:C5, C5:C6, C6:C7, C7:C10

Angles: C1–O2–C3 117°, O2–C3–C4 116°, O2–C3–C10 124°, C4–C3–C10 120°, C3–C4–C5 120°, C4–C5–C6 121°, C5–C6–C7 120°, C6–C7–C8 120°, C6–C7–C10 120°, C8–C7–C10 119°, C7–C8–Cl9 111°, C3–C10–C7 120°

## O=C(O)C[C@H](Cl)Br

11
O=C(O)C[C@H](Cl)Br
O -0.1438 -0.0991 -0.0754
C -0.1159 -0.0023 -0.0099
O -0.2065 0.0700 0.0578
C 0.0226 0.0562 0.0026
C 0.1277 -0.0508 -0.0163
Cl 0.1286 -0.1621 0.1212
Br 0.3018 0.0313 -0.0381
H -0.2924 0.0292 0.0411
H 0.0332 0.1311 -0.0761
H 0.0349 0.1061 0.0983
H 0.1099 -0.1099 -0.1052

Double bond: O1=C2

Angles: O1–C2–O3 124°, O1–C2–C4 125°, O3–C2–C4 112°, C2–C4–C5 111°, C4–C5–Cl6 111°, C4–C5–Br7 110°, Cl6–C5–Br7 110°

## C=C[C@H](C=O)C[C@H](C=C)OC(C)=O

27
C=C[C@H](C=O)C[C@H](C=C)OC(C)=O
C 0.2867 -0.1560 -0.1926
C 0.2053 -0.1794 -0.0898
C 0.1234 -0.0739 -0.0207
C 0.1823 -0.0566 0.1183
O 0.1377 -0.1104 0.2166
C -0.0239 -0.1128 -0.0146
C -0.1130 -0.0085 0.0510
C -0.2550 -0.0539 0.0588
C -0.3174 -0.0769 0.1740
O -0.1136 0.1122 -0.0301
C -0.0303 0.2110 0.0063
C -0.0504 0.3319 -0.0803
O 0.0500 0.2025 0.0958
H 0.2975 -0.0566 -0.2340
H 0.3442 -0.2354 -0.2379
H 0.1964 -0.2798 -0.0495
H 0.1371 0.0202 -0.0744
H 0.2736 0.0050 0.1235
H -0.0340 -0.2051 0.0426
H -0.0604 -0.1320 -0.1157
H -0.0754 0.0168 0.1498
H -0.3052 -0.0706 -0.0358
H -0.2679 -0.0605 0.2687
H -0.4193 -0.1131 0.1765
H 0.0167 0.4107 -0.0484
H -0.0312 0.3058 -0.1841
H -0.1538 0.3651 -0.0734

Double bonds: C1=C2, C4=O5, C8=C9, C11=O13

Angles: C1–C2–C3 124°, C2–C3–C4 107°, C2–C3–C6 111°, C4–C3–C6 112°, C3–C4–O5 123°, C3–C6–C7 114°, C6–C7–C8 112°, C6–C7–O10 109°, C8–C7–O10 106°, C7–C8–C9 123°, C7–O10–C11 117°, O10–C11–C12 111°, O10–C11–O13 124°, C12–C11–O13 125°

## CC=C=COC(C)=O

16
CC=C=COC(C)=O
C 0.0964 -0.1875 -0.2676
C 0.1417 -0.1597 -0.1272
C 0.1042 -0.0562 -0.0567
C 0.0698 0.0500 0.0112
O -0.0432 0.0467 0.0925
C -0.0736 0.1619 0.1576
C -0.1964 0.1430 0.2411
O -0.0096 0.2632 0.1481
H 0.0460 -0.2839 -0.2728
H 0.0281 -0.1104 -0.3023
H 0.1819 -0.1918 -0.3349
H 0.2101 -0.2309 -0.0821
H 0.1230 0.1437 0.0101
H -0.2197 0.2358 0.2919
H -0.1794 0.0636 0.3135
H -0.2794 0.1128 0.1777

Double bonds: C2=C3, C3=C4, C6=O8

Angles: C1–C2–C3 124°, C2–C3–C4 178°, C3–C4–O5 120°, C4–O5–C6 116°, O5–C6–C7 110°, O5–C6–O8 124°, C7–C6–O8 126°

## OCc1cccc(-c2ccc(Cl)cc2)c1

26
OCc1cccc(-c2ccc(Cl)cc2)c1
O -0.3718 0.0810 0.0159
C -0.3142 0.1239 0.1383
C -0.1751 0.0681 0.1499
C -0.1184 0.0490 0.2757
C 0.0118 0.0023 0.2871
C 0.0859 -0.0267 0.1733
C 0.0303 -0.0089 0.0464
C 0.1082 -0.0399 -0.0753
C 0.0467 -0.0968 -0.1871
C 0.1192 -0.1257 -0.3020
C 0.2550 -0.0974 -0.3053
Cl 0.3462 -0.1327 -0.4483
C 0.3190 -0.0411 -0.1957
C 0.2452 -0.0126 -0.0815
C -0.1005 0.0390 0.0362
H -0.4556 0.1261 0.0048
H -0.3097 0.2332 0.1418
H -0.3737 0.0901 0.2235
H -0.1765 0.0702 0.3647
H 0.0552 -0.0135 0.3849
H 0.1862 -0.0661 0.1828
H -0.0586 -0.1207 -0.1837
H 0.0714 -0.1704 -0.3879
H 0.4245 -0.0190 -0.2006
H 0.2944 0.0336 0.0029
H -0.1450 0.0549 -0.0609

Aromatic bonds: C3:C4, C3:C15, C4:C5, C5:C6, C6:C7, C7:C15, C8:C9, C8:C14, C9:C10, C10:C11, C11:C13, C13:C14

Angles: O1–C2–C3 109°, C2–C3–C4 120°, C2–C3–C15 121°, C4–C3–C15 119°, C3–C4–C5 120°, C4–C5–C6 120°, C5–C6–C7 120°, C6–C7–C8 121°, C6–C7–C15 119°, C8–C7–C15 120°, C7–C8–C9 121°, C7–C8–C14 121°, C9–C8–C14 118°, C8–C9–C10 121°, C9–C10–C11 119°, C10–C11–Cl12 120°, C10–C11–C13 121°, Cl12–C11–C13 119°, C11–C13–C14 119°, C8–C14–C13 121°, C3–C15–C7 121°

## C#CC[C@H]1COC(=O)[C@@H]1CCl

20
C#CC[C@H]1COC(=O)[C@@H]1CCl
C -0.0901 -0.2377 0.1832
C -0.1266 -0.1504 0.1086
C -0.1667 -0.0431 0.0179
C -0.0552 0.0591 -0.0057
C -0.0155 0.1333 0.1217
O 0.1198 0.1772 0.1017
C 0.1787 0.1044 0.0045
O 0.2922 0.1207 -0.0292
C 0.0792 0.0039 -0.0523
C 0.1010 -0.0097 -0.2012
Cl -0.0004 -0.1390 -0.2711
H -0.0596 -0.3157 0.2486
H -0.1972 -0.0863 -0.0773
H -0.2537 0.0081 0.0593
H -0.0906 0.1316 -0.0796
H -0.0761 0.2213 0.1413
H -0.0179 0.0669 0.2082
H 0.0990 -0.0919 -0.0032
H 0.2045 -0.0347 -0.2221
H 0.0752 0.0821 -0.2534

Double bond: C7=O8
Triple bond: C1#C2

Angles: C1–C2–C3 178°, C2–C3–C4 113°, C3–C4–C5 113°, C3–C4–C9 117°, C5–C4–C9 102°, C4–C5–O6 106°, C5–O6–C7 110°, O6–C7–O8 123°, O6–C7–C9 110°, O8–C7–C9 127°, C4–C9–C7 103°, C4–C9–C10 117°, C7–C9–C10 109°, C9–C10–Cl11 112°

## N[C@H]1NC(=O)[C@@H]1B(O)O

16
N[C@H]1NC(=O)[C@@H]1B(O)O
N -0.0215 0.2356 -0.0560
C -0.0578 0.1010 -0.0227
N -0.1146 0.0274 -0.1361
C -0.0320 -0.0804 -0.1229
O -0.0310 -0.1909 -0.1722
C 0.0484 -0.0133 -0.0123
B 0.0625 -0.1032 0.1168
O 0.0756 -0.0437 0.2384
O 0.0614 -0.2384 0.1066
H 0.0519 0.2372 -0.1256
H 0.0107 0.2854 0.0258
H -0.1246 0.1039 0.0634
H -0.2044 0.0354 -0.1811
H 0.1465 0.0198 -0.0469
H 0.0836 -0.1084 0.3088
H 0.0453 -0.2673 0.0158

Double bond: C4=O5

Angles: N1–C2–N3 113°, N1–C2–C6 122°, N3–C2–C6 87°, C2–N3–C4 95°, N3–C4–O5 133°, N3–C4–C6 92°, O5–C4–C6 134°, C2–C6–C4 85°, C2–C6–B7 122°, C4–C6–B7 113°, C6–B7–O8 119°, C6–B7–O9 120°, O8–B7–O9 120°